Computed reaction thermochemistry (gas phase, 298.15 K, from a machine-learned potential, ±0.02 eV):

{"reaction": "CSCC(C)N + 2 O -> CSCC(C)[N+](=O)[O-] + 3 [H][H]", "reaction_enthalpy_ev": 4.511}